Bond dissociation enthalpy by substituent, computed (gas phase, 298.15 K, ±0.019 eV)

| substituent | molecule | product | bond dissociation enthalpy (eV) |
| --- | --- | --- | --- |
| amino | N#CCC(N)CN | N#CCC(N)C[NH] + [H] | 4.335 |
| ethynyl | C#CC(CN)CC#N | C#CC(C[NH])CC#N + [H] | 4.321 |
| 4-pyridyl | N#CCC(CN)c1ccncc1 | N#CCC(C[NH])c1ccncc1 + [H] | 4.340 |
| hydroxy | N#CCC(O)CN | N#CCC(O)C[NH] + [H] | 4.363 |
| H | N#CCCCN | N#CCCC[NH] + [H] | 4.316 |
| 4-nitrophenyl | N#CCC(CN)c1ccc([N+](=O)[O-])cc1 | N#CCC(C[NH])c1ccc([N+](=O)[O-])cc1 + [H] | 4.337 |
| dimethylphosphino | CP(C)C(CN)CC#N | CP(C)C(C[NH])CC#N + [H] | 4.320 |